Bond lengths and angles of C=C/C=C(/C)C(=O)SC, computed (gas phase, atoms numbered as in the SMILES, hydrogens last)

bond: length (Å)
- C1=C2: 1.341
- C2-C3: 1.451
- C3=C4: 1.351
- C4-C5: 1.503
- C4-C6: 1.488
- C6=O7: 1.212
- C6-S8: 1.783
- S8-C9: 1.796

angle: value (degrees)
- C1-C2-C3: 120.6
- C2-C3-C4: 129.5
- C3-C4-C5: 120.1
- C3-C4-C6: 121.8
- C5-C4-C6: 118.0
- C4-C6-O7: 125.6
- C4-C6-S8: 113.9
- O7-C6-S8: 120.5
- C6-S8-C9: 97.8